Conformers of COC(=O)C/N=C/CNC(C)=O, calculated (isolated molecules, atoms numbered as in the SMILES, hydrogens last, machine-learned potential, ±0.4 kJ/mol):

conformer	shape	energy above the lowest (kJ/mol)
1	C1-O2-C3-O4 -1°; O2-C3-C5-N6 148°; C3-C5-N6-C7 87°; N6-C7-C8-N9 0°; C7-C8-N9-C10 180°	0.0
2	C1-O2-C3-O4 -1°; O2-C3-C5-N6 157°; C3-C5-N6-C7 107°; N6-C7-C8-N9 0°; C7-C8-N9-C10 -179°	1.0
3	C1-O2-C3-O4 1°; O2-C3-C5-N6 48°; C3-C5-N6-C7 -115°; N6-C7-C8-N9 0°; C7-C8-N9-C10 -177°	1.7
4	C1-O2-C3-O4 2°; O2-C3-C5-N6 -152°; C3-C5-N6-C7 -94°; N6-C7-C8-N9 -115°; C7-C8-N9-C10 -94°	6.9
5	C1-O2-C3-O4 -2°; O2-C3-C5-N6 152°; C3-C5-N6-C7 95°; N6-C7-C8-N9 116°; C7-C8-N9-C10 107°	7.1